Computed bond lengths and angles (gas phase, atoms numbered as in the SMILES, hydrogens last)

N/N=C\C=C\Cc1ccccc1:

{"bond": "N1-N2", "length_angstrom": 1.382}
{"bond": "N2=C3", "length_angstrom": 1.285}
{"bond": "C3-C4", "length_angstrom": 1.456}
{"bond": "C4=C5", "length_angstrom": 1.340}
{"bond": "C5-C6", "length_angstrom": 1.503}
{"bond": "C6-C7", "length_angstrom": 1.503}
{"bond": "C7:C8", "length_angstrom": 1.394}
{"bond": "C8:C9", "length_angstrom": 1.391}
{"bond": "C9:C10", "length_angstrom": 1.391}
{"bond": "C10:C11", "length_angstrom": 1.391}
{"bond": "C11:C12", "length_angstrom": 1.391}
{"bond": "C12:C7", "length_angstrom": 1.394}
{"bond": "N1-H13", "length_angstrom": 1.013}
{"bond": "N1-H14", "length_angstrom": 1.006}
{"bond": "C3-H15", "length_angstrom": 1.084}
{"bond": "C4-H16", "length_angstrom": 1.083}
{"bond": "C5-H17", "length_angstrom": 1.086}
{"bond": "C6-H18", "length_angstrom": 1.093}
{"bond": "C6-H19", "length_angstrom": 1.094}
{"bond": "C8-H20", "length_angstrom": 1.083}
{"bond": "C9-H21", "length_angstrom": 1.081}
{"bond": "C10-H22", "length_angstrom": 1.081}
{"bond": "C11-H23", "length_angstrom": 1.081}
{"bond": "C12-H24", "length_angstrom": 1.083}

{"angle": "N1-N2-C3", "value_degrees": 117.8}
{"angle": "N2-C3-C4", "value_degrees": 127.7}
{"angle": "C3-C4-C5", "value_degrees": 121.5}
{"angle": "C4-C5-C6", "value_degrees": 125.7}
{"angle": "C5-C6-C7", "value_degrees": 114.2}
{"angle": "C6-C7-C8", "value_degrees": 120.6}
{"angle": "C6-C7-C12", "value_degrees": 120.6}
{"angle": "C8-C7-C12", "value_degrees": 118.7}
{"angle": "C7-C8-C9", "value_degrees": 120.8}
{"angle": "C8-C9-C10", "value_degrees": 120.1}
{"angle": "C9-C10-C11", "value_degrees": 119.6}
{"angle": "C10-C11-C12", "value_degrees": 120.1}
{"angle": "C11-C12-C7", "value_degrees": 120.8}

N/N=C/C=C\c1ccc(C(F)(F)F)cc1:

{"bond": "N1-N2", "length_angstrom": 1.372}
{"bond": "N2=C3", "length_angstrom": 1.285}
{"bond": "C3-C4", "length_angstrom": 1.448}
{"bond": "C4=C5", "length_angstrom": 1.346}
{"bond": "C5-C6", "length_angstrom": 1.470}
{"bond": "C6:C7", "length_angstrom": 1.398}
{"bond": "C7:C8", "length_angstrom": 1.388}
{"bond": "C8:C9", "length_angstrom": 1.390}
{"bond": "C9-C10", "length_angstrom": 1.498}
{"bond": "C10-F11", "length_angstrom": 1.339}
{"bond": "C10-F12", "length_angstrom": 1.342}
{"bond": "C10-F13", "length_angstrom": 1.336}
{"bond": "C9:C14", "length_angstrom": 1.391}
{"bond": "C14:C15", "length_angstrom": 1.387}
{"bond": "C15:C6", "length_angstrom": 1.400}
{"bond": "N1-H16", "length_angstrom": 1.006}
{"bond": "N1-H17", "length_angstrom": 1.014}
{"bond": "C3-H18", "length_angstrom": 1.091}
{"bond": "C4-H19", "length_angstrom": 1.082}
{"bond": "C5-H20", "length_angstrom": 1.083}
{"bond": "C7-H21", "length_angstrom": 1.082}
{"bond": "C8-H22", "length_angstrom": 1.080}
{"bond": "C14-H23", "length_angstrom": 1.081}
{"bond": "C15-H24", "length_angstrom": 1.081}

{"angle": "N1-N2-C3", "value_degrees": 116.5}
{"angle": "N2-C3-C4", "value_degrees": 119.1}
{"angle": "C3-C4-C5", "value_degrees": 126.3}
{"angle": "C4-C5-C6", "value_degrees": 126.9}
{"angle": "C5-C6-C7", "value_degrees": 119.3}
{"angle": "C5-C6-C15", "value_degrees": 122.2}
{"angle": "C7-C6-C15", "value_degrees": 118.4}
{"angle": "C6-C7-C8", "value_degrees": 121.1}
{"angle": "C7-C8-C9", "value_degrees": 119.6}
{"angle": "C8-C9-C10", "value_degrees": 120.6}
{"angle": "C8-C9-C14", "value_degrees": 120.2}
{"angle": "C10-C9-C14", "value_degrees": 119.2}
{"angle": "C9-C10-F11", "value_degrees": 111.8}
{"angle": "C9-C10-F12", "value_degrees": 111.6}

N/N=C/C=C/c1ccc([N+](=O)[O-])cc1:

{"bond": "N1-N2", "length_angstrom": 1.370}
{"bond": "N2=C3", "length_angstrom": 1.284}
{"bond": "C3-C4", "length_angstrom": 1.442}
{"bond": "C4=C5", "length_angstrom": 1.345}
{"bond": "C5-C6", "length_angstrom": 1.461}
{"bond": "C6:C7", "length_angstrom": 1.402}
{"bond": "C7:C8", "length_angstrom": 1.384}
{"bond": "C8:C9", "length_angstrom": 1.389}
{"bond": "C9-N10", "length_angstrom": 1.465}
{"bond": "N10=O11", "length_angstrom": 1.223}
{"bond": "N10-O12", "length_angstrom": 1.223}
{"bond": "C9:C13", "length_angstrom": 1.385}
{"bond": "C13:C14", "length_angstrom": 1.387}
{"bond": "C14:C6", "length_angstrom": 1.400}
{"bond": "N1-H15", "length_angstrom": 1.014}
{"bond": "N1-H16", "length_angstrom": 1.006}
{"bond": "C3-H17", "length_angstrom": 1.093}
{"bond": "C4-H18", "length_angstrom": 1.082}
{"bond": "C5-H19", "length_angstrom": 1.085}
{"bond": "C7-H20", "length_angstrom": 1.080}
{"bond": "C8-H21", "length_angstrom": 1.078}
{"bond": "C13-H22", "length_angstrom": 1.078}
{"bond": "C14-H23", "length_angstrom": 1.082}

{"angle": "N1-N2-C3", "value_degrees": 116.7}
{"angle": "N2-C3-C4", "value_degrees": 119.8}
{"angle": "C3-C4-C5", "value_degrees": 122.5}
{"angle": "C4-C5-C6", "value_degrees": 126.3}
{"angle": "C5-C6-C7", "value_degrees": 122.9}
{"angle": "C5-C6-C14", "value_degrees": 118.7}
{"angle": "C7-C6-C14", "value_degrees": 118.4}
{"angle": "C6-C7-C8", "value_degrees": 121.0}
{"angle": "C7-C8-C9", "value_degrees": 118.8}
{"angle": "C8-C9-N10", "value_degrees": 119.0}
{"angle": "C8-C9-C13", "value_degrees": 122.0}
{"angle": "N10-C9-C13", "value_degrees": 119.0}
{"angle": "C9-N10-O11", "value_degrees": 117.6}
{"angle": "C9-N10-O12", "value_degrees": 117.6}